Computed proton affinities (gas phase, 298.15 K, ±0.018 eV):

CPCO:

| ion formed | atom | proton affinity (eV) |
| --- | --- | --- |
| C[PH2+]CO | P | 9.280 |
| CPC[OH2+] | O | 8.052 |

CPCc1ccccc1:

| ion formed | atom | proton affinity (eV) |
| --- | --- | --- |
| C[PH2+]Cc1ccccc1 | P | 9.588 |

CPCl:

| ion formed | atom | proton affinity (eV) |
| --- | --- | --- |
| C[PH2+]Cl | P | 8.648 |

CPN:

| ion formed | atom | proton affinity (eV) |
| --- | --- | --- |
| C[PH2+]N | P | 9.429 |
| CP[NH3+] | N | 9.095 |

CPNC(C)=O:

| ion formed | atom | proton affinity (eV) |
| --- | --- | --- |
| C[PH2+]NC(C)=O | P | 9.341 |
| CPNC(C)=[OH+] | O | 9.140 |

CPOc1ccccc1:

| ion formed | atom | proton affinity (eV) |
| --- | --- | --- |
| C[PH2+]Oc1ccccc1 | P | 9.394 |
| CP[OH+]c1ccccc1 | O | 8.178 |

CPP(C)C:

| ion formed | atom | proton affinity (eV) |
| --- | --- | --- |
| CP[PH+](C)C | P | 9.767 |
| C[PH2+]P(C)C | P | 9.455 |

CPS:

| ion formed | atom | proton affinity (eV) |
| --- | --- | --- |
| C[PH2+]S | P | 8.882 |
| CP[SH2+] | S | 8.007 |

CPS(C)(=O)=O:

| ion formed | atom | proton affinity (eV) |
| --- | --- | --- |
| CPS(C)(=O)=[OH+] | O | 8.473 |
| C[PH2+]S(C)(=O)=O | P | 8.430 |

CPS(C)=O:

| ion formed | atom | proton affinity (eV) |
| --- | --- | --- |
| CPS(C)=[OH+] | O | 9.219 |
| C[PH2+]S(C)=O | P | 8.614 |

CPc1ccco1:

| ion formed | atom | proton affinity (eV) |
| --- | --- | --- |
| C[PH2+]c1ccco1 | P | 9.279 |

CS(=O)(=O)CP:

| ion formed | atom | proton affinity (eV) |
| --- | --- | --- |
| CS(=O)(=O)C[PH3+] | P | 8.525 |
| CS(=O)(=[OH+])CP | O | 8.350 |